**Deprotonation enthalpies (calculated, isolated molecules, 298.15 K, ±0.019 eV)**

**CP(C)CCO**

ion formed: atom; deprotonation enthalpy (eV)
CP(C)CC[O-]: O; 16.072

**CS(=O)CC(O)O**

CS(=O)CC([O-])O: O; 15.216
[CH2-]S(=O)CC(O)O: C; 15.773
CS(=O)[CH-]C(O)O: C; 15.852

**CSCC(O)CC(=O)O**

CSCC(O)CC(=O)[O-]: O; 14.477
CSCC(O)[CH-]C(=O)O: C; 15.436

**CSCCO**

CSCC[O-]: O; 16.106

**C[Si](C)(C)CC(O)O**

C[Si](C)(C)CC([O-])O: O; 15.592

**N#CC(O)CBr**

N#CC([O-])CBr: O; 14.978

**N#CC(O)CCCO**

N#CC([O-])CCCO: O; 14.907
N#C[C-](O)CCCO: C; 16.231

**N#CC(O)CF**

N#CC([O-])CF: O; 15.149
N#C[C-](O)CF: C; 15.564

**N#CC(O)C[SiH3]**

N#C[C-](O)C[SiH3]: C; 16.079

**NC(=O)C(O)C[N+](=O)[O-]**

NC(=O)C(O)[CH-][N+](=O)[O-]: C; 14.652
[NH-]C(=O)C(O)C[N+](=O)[O-]: N; 14.740
NC(=O)C([O-])C[N+](=O)[O-]: O; 15.112
NC(=O)[C-](O)C[N+](=O)[O-]: C; 15.501

**NC(=O)CC(N)O**

[NH-]C(=O)CC(N)O: N; 15.175
NC(=O)CC(N)[O-]: O; 15.358
NC(=O)[CH-]C(N)O: C; 15.803
[NH-]C(O)CC(N)=O: N; 15.886